Calculated isomers of C8H12O3S (isolated molecules, 298.15 K, machine-learned potential, ±0.9 kJ/mol)

| isomer | ΔH relative to the lowest isomer listed (kJ/mol) |
| --- | --- |
| C=C[C@@H](CO)S/C=C\C(=O)OC | 0 |
| C=C[C@@H](CO)S/C=C/C(=O)OC | 1 |